Calculated acidities (isolated molecules, 298.15 K, machine-learned potential, ±0.6 kcal/mol):

CC(=O)NCOc1cccc(C(C)C)c1:

ion formed: atom | deprotonation enthalpy (kcal/mol)
CC(=O)[N-]COc1cccc(C(C)C)c1: N | 348.7
[CH2-]C(=O)NCOc1cccc(C(C)C)c1: C | 364.8

CC(=O)NCOc1cccc(C)c1:

CC(=O)[N-]COc1cccc(C)c1: N | 350.3
[CH2-]C(=O)NCOc1cccc(C)c1: C | 367.2

CC(=O)NCOc1cccc(C2CC2)c1:

CC(=O)[N-]COc1cccc(C2CC2)c1: N | 348.6
[CH2-]C(=O)NCOc1cccc(C2CC2)c1: C | 364.4

CC(=O)NCOc1cccc(CN)c1:

CC(=O)[N-]COc1cccc(CN)c1: N | 345.9
[CH2-]C(=O)NCOc1cccc(CN)c1: C | 361.4
CC(=O)NCOc1cccc(C[NH-])c1: N | 385.7

CC(=O)NCOc1cccc(CO)c1:

CC(=O)[N-]COc1cccc(CO)c1: N | 344.3
[CH2-]C(=O)NCOc1cccc(CO)c1: C | 360.5
CC(=O)NCOc1cccc(C[O-])c1: O | 365.4

CC(=O)NCOc1cccc(NC(C)=O)c1:

CC(=O)[N-]c1cccc(OCNC(C)=O)c1: N | 337.8
CC(=O)[N-]COc1cccc(NC(C)=O)c1: N | 344.1
[CH2-]C(=O)NCOc1cccc(NC(C)=O)c1: C | 360.2
[CH2-]C(=O)Nc1cccc(OCNC(C)=O)c1: C | 366.1